Electron affinities of radicals (calculated, isolated molecules, 298.15 K, from a machine-learned potential, ±1.9 kJ/mol):

| radical | anion | electron affinity (kJ/mol) |
| --- | --- | --- |
| [NH]CNC(=O)OCS | [NH-]CNC(=O)OCS | 153 |
| NC[N]C(=O)OCS | NC[N-]C(=O)OCS | 301 |
| NCNC(=O)OC[S] | NCNC(=O)OC[S-] | 246 |
| CCOc1nc2ccc(C[O])cc2o1 | CCOc1nc2ccc(C[O-])cc2o1 | 218 |